# Isomers (calculated, isolated molecules, 298.15 K)

## C13H11NO4S (±3 kJ/mol)

isomer,ΔH relative to the lowest isomer listed (kJ/mol)
CS(=O)(=O)c1ccccc1C(=O)Oc1cccnc1,0
COC(=O)c1cc2ccccc2c(SC)c1[N+](=O)[O-],193

## C7H15N (±0.8 kJ/mol)

isomer,ΔH relative to the lowest isomer listed (kJ/mol)
CC(C)(C)/C=C/CN,0
CC(C)(C)/C=C\CN,19

## C7H6N6 (±1 kJ/mol)

isomer,ΔH relative to the lowest isomer listed (kJ/mol)
C(=N/c1cnccn1)/c1nc[nH]n1,13
C(=N\c1cnccn1)/c1nc[nH]n1,0

## C7H12O2 (±0.8 kJ/mol)

isomer,ΔH relative to the lowest isomer listed (kJ/mol)
CC(=O)C/C=C\CCO,1
CC(=O)C/C=C/CCO,0

## C12H15N (±2 kJ/mol)

isomer,ΔH relative to the lowest isomer listed (kJ/mol)
CN(C)/C=C/C=C/c1ccccc1,44
CC/N=C/C=C/c1ccc(C)cc1,0
CC/C=C/C=N/Cc1ccccc1,27
CC(C)/C=C/C=N/c1ccccc1,7
CC/C=C/C=N/c1ccc(C)cc1,3

## C11H11BrO2 (±1 kJ/mol)

isomer,ΔH relative to the lowest isomer listed (kJ/mol)
O=C1O[C@H](Cc2ccccc2)C[C@H]1Br,0
O=C1O[C@H](Cc2ccccc2)C[C@@H]1Br,4

## C7H13NO2S (±0.9 kJ/mol)

isomer,ΔH relative to the lowest isomer listed (kJ/mol)
CS[C@H]1CCC[C@H]([N+](=O)[O-])C1,0
CS[C@H]1CCC[C@@H]([N+](=O)[O-])C1,0

## C8H13NO4 (±1 kJ/mol)

isomer,ΔH relative to the lowest isomer listed (kJ/mol)
COC(=O)[C@@H]1CCN[C@@H]1C(=O)OC,3
COC(=O)[C@H]1CCN[C@@H]1C(=O)OC,0